# Bond dissociation enthalpies (calculated, isolated molecules, 298.15 K, machine-learned potential, ±0.02 eV)

## O=C(C=CC(F)F)CC1CCC1

bond: radicals formed; bond dissociation enthalpy (eV)
C-H: O=C(C=[C]C(F)F)CC1CCC1 + [H]; 4.857
C-H: O=C([C]=CC(F)F)CC1CCC1 + [H]; 4.764
C-C: [CH]=CC(=O)CC1CCC1 + F[CH]F; 4.486
C-H: O=C(C=CC(F)F)CC1[CH]CC1 + [H]; 4.352
C-F: O=C(C=C[CH]F)CC1CCC1 + [F]; 4.344
C-H: O=C(C=CC(F)F)CC1C[CH]C1 + [H]; 4.339
C-H: O=C(C=CC(F)F)C[C]1CCC1 + [H]; 4.273
C-C: O=[C]CC1CCC1 + [CH]=CC(F)F; 4.136
C-H: O=C([CH]C1CCC1)C=CC(F)F + [H]; 3.917
C-H: O=C(C=C[C](F)F)CC1CCC1 + [H]; 3.679
C-C: [CH2]C(=O)C=CC(F)F + [CH]1CCC1; 3.678
C-C: O=[C]C=CC(F)F + [CH2]C1CCC1; 3.658

## O=C(C=CC1CC1)Cc1ccccc1

C-H: O=C(C=CC1CC1)Cc1cc[c]cc1 + [H]; 4.898
C-C: [CH]=CC(=O)Cc1ccccc1 + [CH]1CC1; 4.896
C-H: O=C(C=CC1CC1)Cc1[c]cccc1 + [H]; 4.884
C-H: O=C(C=CC1CC1)Cc1c[c]ccc1 + [H]; 4.882
C-H: O=C([C]=CC1CC1)Cc1ccccc1 + [H]; 4.792
C-H: O=C(C=CC1[CH]C1)Cc1ccccc1 + [H]; 4.717
C-H: O=C(C=[C]C1CC1)Cc1ccccc1 + [H]; 4.625
C-C: O=[C]Cc1ccccc1 + [CH]=CC1CC1; 4.271
C-C: [CH2]C(=O)C=CC1CC1 + [c]1ccccc1; 4.257
C-H: O=C(C=C[C]1CC1)Cc1ccccc1 + [H]; 4.041
C-H: O=C([CH]c1ccccc1)C=CC1CC1 + [H]; 3.678
C-C: O=[C]C=CC1CC1 + [CH2]c1ccccc1; 3.136

## O=C(C=CC1CCC1)COC(F)(F)F

C-F: O=C(C=CC1CCC1)CO[C](F)F + [F]; 5.559
C-H: O=C([C]=CC1CCC1)COC(F)(F)F + [H]; 4.694
C-H: O=C(C=[C]C1CCC1)COC(F)(F)F + [H]; 4.692
C-C: [CH]=CC(=O)COC(F)(F)F + [CH]1CCC1; 4.513
C-O: [O]CC(=O)C=CC1CCC1 + F[C](F)F; 4.454
C-H: O=C(C=CC1[CH]CC1)COC(F)(F)F + [H]; 4.369
C-H: O=C(C=CC1C[CH]C1)COC(F)(F)F + [H]; 4.354
C-C: O=[C]COC(F)(F)F + [CH]=CC1CCC1; 4.285
C-H: O=C([CH]OC(F)(F)F)C=CC1CCC1 + [H]; 3.889
C-O: [CH2]C(=O)C=CC1CCC1 + [O]C(F)(F)F; 3.884
C-C: O=[C]C=CC1CCC1 + [CH2]OC(F)(F)F; 3.507
C-H: O=C(C=C[C]1CCC1)COC(F)(F)F + [H]; 3.459

## O=C(C=CC1CO1)CF

C-H: O=C(C=[C]C1CO1)CF + [H]; 4.789
C-H: O=C([C]=CC1CO1)CF + [H]; 4.775
C-C: [CH]=CC(=O)CF + [CH]1CO1; 4.734
C-H: O=C(C=CC1[CH]O1)CF + [H]; 4.517
C-F: [CH2]C(=O)C=CC1CO1 + [F]; 4.492
C-C: O=[C]CF + [CH]=CC1CO1; 4.264
C-H: O=C([CH]F)C=CC1CO1 + [H]; 3.925
C-H: O=C(C=C[C]1CO1)CF + [H]; 3.771
C-C: O=[C]C=CC1CO1 + [CH2]F; 3.614